## Enthalpies of isomers of C10H13NO3S, calculated (isolated molecules, 298.15 K, ±0.2 kcal/mol)

isomer: relative enthalpy (kcal/mol)
- COc1ccc([C@H]2C[N@]2S(C)(=O)=O)cc1: 0.0
- COc1ccc([C@H]2C[N@@]2S(C)(=O)=O)cc1: 4.3